## Computed electron affinities of radicals (isolated molecules, 298.15 K, ±2 kJ/mol)

radical	anion	electron affinity (kJ/mol)
COCC([NH])(C#N)CF	COCC([NH-])(C#N)CF	197.1
COCC([NH])(C#N)CSC	COCC([NH-])(C#N)CSC	182.9
COCC([NH])(C#N)Cc1ccc(N)cc1	COCC([NH-])(C#N)Cc1ccc(N)cc1	177.0
COCC(N)(C#N)Cc1ccc([NH])cc1	COCC(N)(C#N)Cc1ccc([NH-])cc1	192.0
COC[C](N)C#N	COC[C-](N)C#N	119.1
COCC([NH])C#N	COCC([NH-])C#N	165.2
COCCC([NH])(C#N)c1cccs1	COCCC([NH-])(C#N)c1cccs1	210.7
COc1ccc(C(C)([NH])C#N)cc1	COc1ccc(C(C)([NH-])C#N)cc1	180.7
COc1ccc(C([NH])(C#N)CSC)cc1	COc1ccc(C([NH-])(C#N)CSC)cc1	200.4
COc1ccc(CC([NH])(C#N)c2cccs2)cc1	COc1ccc(CC([NH-])(C#N)c2cccs2)cc1	207.1
CP(C)C(C)([NH])C#N	CP(C)C(C)([NH-])C#N	186.8
CP(C)CC([NH])(C#N)B(O)O	CP(C)CC([NH-])(C#N)B(O)O	198.0
[CH2]S(=O)(=O)CC(N)(C#N)CC(=O)O	[CH2-]S(=O)(=O)CC(N)(C#N)CC(=O)O	277.9
CS(=O)(=O)[CH]C(N)(C#N)CC(=O)O	CS(=O)(=O)[CH-]C(N)(C#N)CC(=O)O	269.9
CS(=O)(=O)CC([NH])(C#N)CC(=O)O	CS(=O)(=O)CC([NH-])(C#N)CC(=O)O	275.6
CS(=O)(=O)CC(N)(C#N)[CH]C(=O)O	CS(=O)(=O)CC(N)(C#N)[CH-]C(=O)O	290.1
CS(=O)(=O)CC(N)(C#N)CC([O])=O	CS(=O)(=O)CC(N)(C#N)CC(=O)[O-]	433.2
[CH2]S(=O)(=O)CC(N)C#N	[CH2-]S(=O)(=O)CC(N)C#N	272.2
CS(=O)(=O)[CH]C(N)C#N	CS(=O)(=O)[CH-]C(N)C#N	271.0
CS(=O)(=O)C[C](N)C#N	CS(=O)(=O)C[C-](N)C#N	163.8
CS(=O)(=O)CC([NH])C#N	CS(=O)(=O)CC([NH-])C#N	236.8